Bond strengths, calculated (isolated molecules, 298.15 K, machine-learned potential, ±2 kJ/mol)

COc1nc([N+](=O)[O-])cs1

bond: radicals formed | bond dissociation enthalpy (kJ/mol)
- C-H: COc1nc([N+](=O)[O-])[c]s1 + [H] | 506.1
- C-O: C[O] + O=[N+]([O-])c1cs[c]n1 | 446.8
- C-H: [CH2]Oc1nc([N+](=O)[O-])cs1 + [H] | 419.5
- C-N: COc1n[c]cs1 + O=[N+][O-] | 301.1
- C-O: [CH3] + [O]c1nc([N+](=O)[O-])cs1 | 263.1

COc1nccs1

- C-H: COc1nc[c]s1 + [H] | 496.5
- C-H: COc1n[c]cs1 + [H] | 478.5
- C-O: C[O] + [c]1nccs1 | 435.6
- C-H: [CH2]Oc1nccs1 + [H] | 415.8
- C-O: [CH3] + [O]c1nccs1 | 243.9

CS(=O)(=O)c1csc(-c2ccccc2)n1

- C-C: CS(=O)(=O)c1cs[c]n1 + [c]1ccccc1 | 506.1
- C-H: CS(=O)(=O)c1[c]sc(-c2ccccc2)n1 + [H] | 505.8
- C-H: CS(=O)(=O)c1csc(-c2cc[c]cc2)n1 + [H] | 473.6
- C-H: CS(=O)(=O)c1csc(-c2c[c]ccc2)n1 + [H] | 473.0
- C-H: CS(=O)(=O)c1csc(-c2[c]cccc2)n1 + [H] | 470.8
- C-H: [CH2]S(=O)(=O)c1csc(-c2ccccc2)n1 + [H] | 438.1
- C-S: C[S](=O)=O + [c]1csc(-c2ccccc2)n1 | 347.0
- C-S: [CH3] + O=[S](=O)c1csc(-c2ccccc2)n1 | 307.6

CS(=O)(=O)c1csc(C(=O)O)n1

- C-H: CS(=O)(=O)c1[c]sc(C(=O)O)n1 + [H] | 507.3
- O-H: CS(=O)(=O)c1csc(C([O])=O)n1 + [H] | 472.0
- C-O: CS(=O)(=O)c1csc([C]=O)n1 + [OH] | 460.6
- C-H: [CH2]S(=O)(=O)c1csc(C(=O)O)n1 + [H] | 438.4
- C-C: CS(=O)(=O)c1cs[c]n1 + O=[C]O | 433.3
- C-S: C[S](=O)=O + O=C(O)c1n[c]cs1 | 342.1
- C-S: [CH3] + O=C(O)c1nc([S](=O)=O)cs1 | 309.1

CS(=O)(=O)c1csc(C2CC2)n1

- C-H: CS(=O)(=O)c1[c]sc(C2CC2)n1 + [H] | 506.2
- C-C: CS(=O)(=O)c1cs[c]n1 + [CH]1CC1 | 487.9
- C-H: CS(=O)(=O)c1csc(C2[CH]C2)n1 + [H] | 457.0
- C-H: [CH2]S(=O)(=O)c1csc(C2CC2)n1 + [H] | 438.2
- C-H: CS(=O)(=O)c1csc([C]2CC2)n1 + [H] | 415.6
- C-S: C[S](=O)=O + [c]1csc(C2CC2)n1 | 347.9
- C-S: [CH3] + O=[S](=O)c1csc(C2CC2)n1 | 307.0